Calculated geometry (isolated molecules, Å, at the energy minimum):

29
C9H14ClN3O2
H -1.61 -1.05 1.51
H 2.58 1.79 0.97
H 0.87 -0.09 -2.51
H 0.85 -2.52 -0.64
C -2.72 0.25 -0.33
H 1.16 0.98 -0.76
H 0.58 2.94 0.85
H 0.44 -1.72 -2.94
N -0.67 -1.04 1.12
N -3.81 0.15 0.03
H -1.62 -0.64 -2.60
H 2.27 -1.97 -1.54
C 0.45 -1.02 -2.11
C -0.42 0.29 0.54
C -1.02 -0.82 -1.71
H -0.84 1.05 2.51
C 1.35 -1.65 -1.06
N 0.60 2.24 1.58
H -1.47 2.10 1.24
C 1.08 0.41 0.17
C -0.64 1.47 1.52
C -1.30 0.32 -0.72
H 1.87 0.68 2.16
H -1.38 -1.74 -1.25
O 1.75 -0.82 0.04
C 1.66 1.28 1.28
Cl -1.10 1.90 -1.57
O 0.14 -1.19 2.30
H 0.93 -1.59 1.92
SMILES: N#C[C@]1(Cl)CCCO[C@@H]2CNC[C@]21NO